**Calculated enthalpies of isomers (gas phase, 298.15 K)**

**C9H18N2 (±0.2 kcal/mol)**

| isomer | relative enthalpy (kcal/mol) |
| --- | --- |
| C1CC[C@H]2NNCCC[C@H]2C1 | 2.3 |
| C1CC[C@H]2NNCCC[C@@H]2C1 | 0.0 |

**C6H7F2NO3 (±0.5 kcal/mol)**

| isomer | relative enthalpy (kcal/mol) |
| --- | --- |
| O=C(CC(F)F)O/N=C/[C@H]1CO1 | 71.7 |
| COC(=O)[C@H]1C(=O)N[C@@H]1C(F)F | 11.0 |
| CC(=O)O[C@H]1C(=O)N[C@@H]1C(F)F | 9.0 |
| N#CCCOC(=O)OCC(F)F | 10.1 |
| NC(=O)CC(=O)/C=C(\O)C(F)F | 0.0 |

**C7H11Cl (±0.18 kcal/mol)**

| isomer | relative enthalpy (kcal/mol) |
| --- | --- |
| ClC[C@H]1C[C@H]1C1CC1 | 0.8 |
| ClC[C@H]1C[C@@H]1C1CC1 | 0.0 |

**C7H6FNOS (±0.2 kcal/mol)**

| isomer | relative enthalpy (kcal/mol) |
| --- | --- |
| C=C/C(=C/F)c1nscc1O | 1.5 |
| C=C/C(=C\F)c1nscc1O | 0.0 |

**C12H13ClO3 (±0.7 kcal/mol)**

| isomer | relative enthalpy (kcal/mol) |
| --- | --- |
| O=C(OCc1ccc(Cl)cc1)OCC1CC1 | 8.4 |
| C=CCCOC(=O)OCc1ccc(Cl)cc1 | 1.3 |
| C=C(C)COC(=O)OCc1ccc(Cl)cc1 | 0.0 |
| COc1ccc(C(=O)CCC(=O)CCl)cc1 | 3.5 |
| COCC(=O)CCC(=O)c1ccc(Cl)cc1 | 8.2 |

**C9H9NS (±0.2 kcal/mol)**

| isomer | relative enthalpy (kcal/mol) |
| --- | --- |
| CC#C[C@H]1N[C@@H]1c1cccs1 | 0.0 |
| CC#C[C@H]1N[C@H]1c1cccs1 | 1.2 |